A distorted molecule: computed positions (Å) and forces (kJ/mol/Å, ±0.9); atoms in the order of the SMILES, hydrogens last

# CSc1cc(-c2ccc(C)cc2)no1

Energy above the relaxed shape: 149.8 kJ/mol

atom x y z Fx Fy Fz
C1 5.176 1.326 1.733 106.0 -180.7 636.7
S2 4.416 -0.357 1.873 -64.9 158.2 -95.5
C3 2.870 0.161 1.118 82.0 -262.3 126.1
C4 1.776 -0.652 0.855 70.8 36.0 22.9
C5 0.860 0.239 0.251 132.7 295.4 -15.9
C6 -0.513 0.008 -0.259 153.1 -51.4 96.1
C7 -1.305 1.024 -0.732 -221.1 -178.0 -53.1
C8 -2.627 0.750 -1.168 241.0 -161.4 144.9
C9 -3.140 -0.529 -1.100 186.1 -241.5 89.8
C10 -4.483 -0.891 -1.584 25.6 338.1 -194.5
C11 -2.310 -1.608 -0.608 163.3 376.6 -2.5
C12 -0.979 -1.284 -0.147 -210.9 -294.9 -87.7
N13 1.405 1.520 0.167 -46.4 -195.7 57.3
O14 2.750 1.415 0.821 -233.2 11.0 -148.9
H15 4.614 2.032 2.426 79.6 -85.3 -98.5
H16 5.303 1.694 0.831 4.8 135.4 -432.0
H17 6.240 1.152 2.156 -166.2 37.7 -42.7
H18 1.709 -1.718 1.122 -4.3 82.9 -33.6
H19 -0.920 1.968 -0.715 75.9 236.2 -14.4
H20 -3.277 1.480 -1.441 -141.0 224.3 -90.2
H21 -5.117 0.010 -1.401 -0.7 -87.9 -31.6
H22 -4.863 -1.713 -1.115 -104.9 -209.0 111.1
H23 -4.404 -1.046 -2.682 -39.4 -3.9 61.8
H24 -2.666 -2.587 -0.655 -41.0 -133.9 19.7
H25 -0.375 -2.185 0.182 -46.6 154.1 -25.4